Enthalpies of isomers, calculated (gas phase, 298.15 K):

**C9H18O3S2 (±0.03 eV)**

| isomer | ΔH relative to the lowest isomer listed (eV) |
| --- | --- |
| CO[C@H]1CC[C@H](S(C)(=O)=O)[C@H](SC)C1 | 0.525 |
| C[C@H](O[C@H]1CCCCCS1)S(C)(=O)=O | 0.558 |
| CC(C)[C@H]1C[C@H](S)[C@@H](S(C)(=O)=O)[C@@H]1O | 0.000 |

**C18H24N4S (±0.04 eV)**

| isomer | ΔH relative to the lowest isomer listed (eV) |
| --- | --- |
| c1nnc2c3c(c(N[C@H]4CCCCSC4)cc2n1)CCCCC3 | 0.259 |
| C[C@H](c1cc[nH]c1)[C@H]1CS[C@H]2CCNCC[C@@H]2c2ncncc21 | 0.000 |

**C6H11NO4 (±0.009 eV)**

| isomer | ΔH relative to the lowest isomer listed (eV) |
| --- | --- |
| CO[C@](O)(CC(N)=O)[C@@H]1CO1 | 0.000 |
| CO[C@](O)(CC(N)=O)[C@H]1CO1 | 0.045 |

**C11H10N4O2 (±0.012 eV)**

| isomer | ΔH relative to the lowest isomer listed (eV) |
| --- | --- |
| O=C(Nc1ncc[nH]1)c1cccc(/C=N\O)c1 | 0.083 |
| O=C(Nc1ncc[nH]1)c1cccc(/C=N/O)c1 | 0.000 |

**C17H13N (±0.012 eV)**

| isomer | ΔH relative to the lowest isomer listed (eV) |
| --- | --- |
| C(=C/c1ccc2ccccc2c1)/c1cccnc1 | 0.119 |
| C(=C\c1ccc2ccccc2c1)/c1cccnc1 | 0.000 |

**C5H7N (±0.007 eV)**

| isomer | ΔH relative to the lowest isomer listed (eV) |
| --- | --- |
| C#C[C@H]1C[C@H]1N | 0.043 |
| C#C[C@H]1C[C@@H]1N | 0.000 |